Tautomeric equilibria (calculated, isolated molecules, 298.15 K, ±0.7 kcal/mol)

tautomer A	tautomer B	ΔH (A to B) (kcal/mol)	ΔG (A to B) (kcal/mol)
CC(=O)Oc1cccc2cc(C#N)[nH]c12	C=C(O)Oc1cccc2cc(C#N)[nH]c12	23.4	23.7